Calculated positions (Å), displacements from the relaxed shape (Å), forces (kcal/mol/Å, ±0.2) and work on the way back, half of force times distance (kcal/mol), a distorted molecule. Atoms in the order of the SMILES, hydrogens last

CC(=O)NC[C@H](O)B(O)O

atom x y z dx dy dz Fx Fy Fz work
C1 -0.024 2.524 1.608 0.001 0.008 0.066 -141.7 -70.2 -105.5 3.8
C2 0.355 1.636 0.179 0.139 -0.069 -0.120 -91.4 86.6 156.3 18.7
O3 1.303 1.973 -0.420 0.065 0.137 -0.054 72.4 -12.6 -58.9 -3.1
N4 -0.722 0.942 -0.096 0.027 0.124 -0.060 -117.5 -139.6 -4.4 10.1
C5 -0.724 -0.113 -1.205 -0.088 -0.093 0.008 264.4 68.5 73.2 14.5
C6 -0.183 -1.479 -0.971 0.051 -0.028 -0.069 -71.4 14.8 56.1 4.0
O7 -1.275 -2.132 -0.247 0.020 0.018 -0.021 44.8 -1.5 62.8 0.2
B8 1.066 -1.593 -0.017 -0.018 0.036 -0.013 -47.2 -70.4 -14.4 0.7
O9 1.134 -2.720 0.740 -0.030 0.008 -0.050 327.6 162.8 7.6 4.5
O10 2.093 -0.860 -0.088 -0.046 -0.070 -0.060 83.8 105.8 -5.8 5.5
H11 -1.130 2.310 2.056 -0.118 -0.050 0.087 62.2 9.1 -27.3 5.1
H12 0.040 3.494 1.315 -0.066 -0.073 0.016 -1.8 66.0 -22.9 2.5
H13 0.640 2.383 2.274 -0.092 0.136 -0.002 108.1 -32.1 110.2 7.3
H14 -1.597 0.626 0.653 -0.070 -0.061 0.071 93.6 42.8 -53.2 6.5
H15 -1.406 0.037 -1.798 0.186 0.046 -0.057 -186.0 18.8 -126.2 13.3
H16 0.142 0.359 -1.898 0.035 -0.084 -0.039 -32.1 -16.9 26.8 0.4
H17 -0.173 -2.026 -1.869 -0.140 -0.083 -0.006 22.9 -7.1 -34.4 1.2
H18 -1.907 -2.352 -0.860 0.089 -0.023 -0.004 -52.7 -19.3 -46.1 2.0
H19 0.415 -3.049 0.731 0.081 0.162 -0.028 -340.8 -171.0 1.8 27.7
H20 2.021 0.081 -0.409 0.044 0.003 0.012 2.8 -34.5 4.4 0.0

Sum of the work: 124.8 kcal/mol. Energy above the relaxed shape: 125.7 kcal/mol